Electron affinities of radicals (computed, gas phase, 298.15 K, ±0.02 eV):

radical: anion; electron affinity (eV)
- [CH2]C(=O)Oc1cccc(NCN)c1: [CH2-]C(=O)Oc1cccc(NCN)c1; 2.246
- CC(=O)Oc1cccc([N]CN)c1: CC(=O)Oc1cccc([N-]CN)c1; 1.967
- CC(=O)Oc1cccc(NC[NH])c1: CC(=O)Oc1cccc(NC[NH-])c1; 1.509
- N#C[C](CB(O)O)C(F)F: N#C[C-](CB(O)O)C(F)F; 2.495
- N#CC(CB([O])O)C(F)F: N#CC(CB([O-])O)C(F)F; 4.003
- COC(=O)[CH]Cl: COC(=O)[CH-]Cl; 1.873